**Isomers (calculated, isolated molecules, 298.15 K)**

**C8H9F3 (±0.02 eV)**

isomer                          relative enthalpy (eV)
FC(F)(F)C1=C[C@@H]1C1CCC1       2.739
C[C@H]1C=C[C@@H](C(F)(F)F)C=C1  0.000

**C7H12O2 (±0.018 eV)**

isomer                      relative enthalpy (eV)
CO/C=C/[C@@H](O)C1CC1       1.513
CC/C=C/[C@@H](O)[C@@H]1CO1  1.346
C=CC[C@@H](O)/C=C/OC        1.234
C=C(C)[C@@H](O)/C=C/OC      1.143
C=CC/C=C/[C@@H](O)OC        1.122
C=CC/C=C/[C@@H](O)CO        0.928
C=C(C)[C@@H](O)/C=C/CO      0.910
C=C/C=C/[C@@H](O)CCO        0.735
CC(C)[C@@H](O)/C=C/C=O      0.244
CC(=O)C/C=C\[C@@H](C)O      0.069
CC[C@@H](O)/C=C/C(C)=O      0.048
C/C=C/[C@@H](O)CC(C)=O      0.000

**C9H13NO3 (±0.01 eV)**

isomer                            relative enthalpy (eV)
CC(=O)O[C@@H]1C=CCC[C@@H]1C(N)=O  0.057
CC(=O)O[C@@H]1C=CCC[C@H]1C(N)=O   0.000

**C8H9NO3 (±0.02 eV)**

isomer                    relative enthalpy (eV)
C#CCCC(=O)C(=O)CC(N)=O    0.935
C#CC/C(O)=C/C(=O)CC(N)=O  0.636
COC(=O)C/C=C/C(=O)CC#N    0.228
CC(=O)OC/C=C/C(=O)CC#N    0.135
CC(=O)CCC(=O)/C=C(\O)C#N  0.000